Computed geometry (isolated molecules, Å, at the energy minimum):

33
C13H16N2O2
H 0.80 -0.20 -1.17
C -2.37 -1.08 0.56
H -0.57 -2.85 0.46
H 2.36 -3.73 -1.03
H -1.63 4.24 -1.98
C 1.81 -2.83 -0.77
H -0.84 1.31 -1.17
C -0.99 3.14 -0.28
C 1.83 0.96 2.34
N -0.44 1.90 -0.45
C 0.92 1.72 1.61
H 3.03 -0.83 2.43
H 2.15 1.31 3.31
C -1.47 -1.38 -0.62
O -1.51 -0.70 -1.64
H 0.39 -1.99 -2.19
O -0.66 3.92 0.60
H -1.97 -0.20 1.06
H 0.21 -3.70 -1.86
C -2.04 3.50 -1.31
C 1.93 -0.70 0.58
C 1.07 0.10 -0.17
C 2.42 -1.99 0.08
C 0.53 1.27 0.35
N -0.60 -2.40 -0.44
H -2.38 2.64 -1.88
H 3.39 -2.29 0.46
H -2.42 -1.90 1.27
H -3.36 -0.85 0.19
H 0.52 2.64 2.00
H -2.89 3.95 -0.79
C 0.44 -2.74 -1.39
C 2.33 -0.24 1.84

Structure: CC(=O)NC/C=C\c1cccc(NC(C)=O)c1

49
C17H27ClO3S
H 0.09 2.12 -1.43
H 2.19 -2.39 0.69
C -1.15 3.59 0.76
C 2.09 0.67 1.34
C -0.37 1.27 -1.93
H 0.09 -0.73 0.82
C -1.44 1.78 -2.89
H 2.74 -0.17 1.09
O 1.18 0.92 0.28
H 2.26 2.77 1.76
H -2.73 2.27 -1.53
H 0.42 0.80 -2.53
S -2.05 0.94 0.31
H -1.97 0.95 -3.36
C -0.22 3.24 2.73
H 0.74 -4.47 0.05
H -0.38 -2.31 1.89
H 3.50 2.14 0.66
C 1.59 -2.56 -0.22
C -1.27 2.27 1.09
C -0.46 4.22 1.83
O -2.35 2.69 -2.31
H 0.87 -1.41 -1.87
H 2.23 -3.13 -0.90
C -0.82 -3.34 -0.79
C 1.32 -1.22 -0.89
C 0.38 -3.44 0.16
C -1.81 -2.18 -0.65
H -0.84 -4.01 1.86
H -1.07 -1.21 -2.43
H -2.79 -2.56 -0.95
C 0.44 -0.24 -0.09
H -1.93 -1.89 0.40
H 2.26 -0.72 -1.09
H 0.81 -3.54 2.28
C -0.79 0.24 -0.87
H 3.59 1.78 2.40
H -0.47 -3.39 -1.83
C -1.57 -0.92 -1.50
H -1.40 -4.26 -0.63
H -0.94 2.33 -3.68
O -0.70 2.05 2.32
C -0.03 -3.31 1.62
H -0.18 5.25 1.93
H -1.51 4.03 -0.15
H -2.54 -0.53 -1.81
Cl 0.55 3.25 4.25
C 2.91 1.92 1.55
H 1.53 0.41 2.25

Structure: CCO[C@@H]1CC[C@@H](C)CCC[C@@]1(CCO)Sc1ccc(Cl)o1

16
C5H7NO3
C 1.16 1.37 -1.15
H 0.26 -0.66 -1.20
H 2.62 -0.18 -0.50
H -0.44 1.32 1.08
C 0.43 0.19 -0.56
H 2.01 0.89 0.84
H -1.97 -0.52 1.95
C 1.85 0.50 -0.15
N -1.39 -1.95 0.52
H 0.85 2.36 -0.82
O -1.17 -2.74 1.43
C -1.55 -0.53 0.96
O -1.47 -2.21 -0.66
O -2.00 0.36 0.01
H 1.45 1.30 -2.18
C -0.63 0.47 0.43

Structure: O=[N+]([O-])[C@@H]1O[C@@H]1C1CC1

41
C15H19N3O2S2
N -2.88 0.79 -2.42
N -2.31 -0.06 -1.57
H 0.00 0.86 2.18
C -1.71 -0.24 3.84
H -0.12 2.29 -3.62
S -1.45 -1.77 4.59
S -2.18 -0.14 2.15
H -0.28 -1.89 1.96
C 1.40 0.61 -1.99
C 2.16 1.70 -2.71
H 2.34 3.64 -2.55
C -0.10 0.71 -2.16
C 1.92 -0.77 -2.45
C -0.60 0.45 1.38
H -2.60 2.25 -3.81
H -0.87 -1.64 6.96
H -1.66 1.82 4.46
C -0.70 1.59 -3.03
H 1.62 0.71 -0.92
C -0.99 -0.12 -1.44
H 3.23 1.54 -2.55
C -2.09 1.58 -3.14
H -0.99 0.98 6.87
O 0.55 -1.55 1.59
C -1.10 -1.04 6.10
H -1.47 -1.64 -0.09
H -0.21 -2.58 -2.00
C -0.54 -1.17 -0.45
C -1.53 0.78 4.73
C 1.75 -1.88 -1.42
C 0.31 -2.26 -1.10
H 2.26 -2.77 -1.79
H 2.26 -1.59 -0.50
H 2.98 -0.67 -2.67
C -1.17 0.33 6.02
H -0.88 1.23 0.68
H 1.98 1.64 -3.79
H 0.33 -3.12 -0.42
N 0.17 -0.54 0.67
H 1.43 -1.04 -3.39
O 1.76 2.96 -2.20

Structure: OC[C@@H]1CCC[C@@H](N(O)CSc2cccs2)c2nnccc21